**Tautomers, computed (gas phase, 298.15 K, machine-learned potential, ±0.016 eV)**

| tautomer A | tautomer B | ΔH (A to B) (eV) | ΔG (A to B) (eV) |
| --- | --- | --- | --- |
| C=CC1=CCC(=N)S1 | C=Cc1ccc(N)s1 | -0.331 | -0.333 |
| CC=C1C=CC(=N)S1 | C=Cc1ccc(N)s1 | -0.002 | 0.000 |